Computed conformers (gas phase, atoms numbered as in the SMILES, hydrogens last, ±0.004 eV)

**NC(=O)c1cc2ccc([N+](=O)[O-])cc2o1**

conformer: shape | ΔE (eV)
1: H16-N1-C2-O3 -1°; N1-C2-C4-C5 179°; C8-C9-N10-O11 0° | 0.000
2: H16-N1-C2-O3 -177°; N1-C2-C4-C5 -1°; C8-C9-N10-O11 -1° | 0.181

**C=C[C@H](CC(C)=O)C(=O)NCC(C)(C)C**

1: C1-C2-C3-C4 -127°; C2-C3-C4-C5 -73°; C3-C4-C5-C6 -156°; C2-C3-C8-O9 154°; C3-C8-N10-C11 179° | 0.000
2: C1-C2-C3-C4 -126°; C2-C3-C4-C5 -72°; C3-C4-C5-C6 -157°; C2-C3-C8-O9 154°; C3-C8-N10-C11 -178° | 0.039
3: C1-C2-C3-C4 -111°; C2-C3-C4-C5 166°; C3-C4-C5-C6 171°; C2-C3-C8-O9 41°; C3-C8-N10-C11 -173°; hydrogen bond N10-H···O7 2.25 Å | 0.089
4: C1-C2-C3-C4 -114°; C2-C3-C4-C5 -51°; C3-C4-C5-C6 169°; C2-C3-C8-O9 -122°; C3-C8-N10-C11 179°; hydrogen bond N10-H···O7 1.99 Å | 0.109
5: C1-C2-C3-C4 11°; C2-C3-C4-C5 62°; C3-C4-C5-C6 49°; C2-C3-C8-O9 -157°; C3-C8-N10-C11 175° | 0.122